Conformers of CC(=O)NC/N=C/Cl, calculated (isolated molecules, atoms numbered as in the SMILES, hydrogens last, machine-learned potential, ±0.1 kcal/mol)

conformer,shape,ΔE (kcal/mol)
1,C1-C2-N4-C5 171°; C2-N4-C5-N6 -79°; N4-C5-N6-C7 105°,0.00
2,C1-C2-N4-C5 -174°; C2-N4-C5-N6 80°; N4-C5-N6-C7 -105°,0.05
3,C1-C2-N4-C5 -170°; C2-N4-C5-N6 78°; N4-C5-N6-C7 -106°,0.13
4,C1-C2-N4-C5 -179°; C2-N4-C5-N6 179°; N4-C5-N6-C7 178°,3.08
5,C1-C2-N4-C5 -16°; C2-N4-C5-N6 -71°; N4-C5-N6-C7 -123°,3.67